Bond dissociation enthalpies of C1CCC2COCCCC2NC1 (computed, gas phase, 298.15 K, from a machine-learned potential, ±0.02 eV)

bond: radicals formed | bond dissociation enthalpy (eV)
- C-H: [CH]1CCC2COCCCC2NC1 + [H] (hydrogen atom) | 4.209
- C-H: [CH]1CCNC2CCCOCC2C1 + [H] (hydrogen atom) | 4.227
- C-H: [CH]1CCCNC2CCCOCC12 + [H] (hydrogen atom) | 4.204
- C-H: C1CC[C]2COCCCC2NC1 + [H] (hydrogen atom) | 4.102
- C-H: [CH]1OCCCC2NCCCCC12 + [H] (hydrogen atom) | 4.052
- C-H: [CH]1CCC2NCCCCC2CO1 + [H] (hydrogen atom) | 4.105
- C-H: [CH]1COCC2CCCCNC2C1 + [H] (hydrogen atom) | 4.177
- C-H: [CH]1CCOCC2CCCCNC12 + [H] (hydrogen atom) | 4.219
- C-H: C1CCC2COCCC[C]2NC1 + [H] (hydrogen atom) | 3.805
- N-H: C1CCC2COCCCC2[N]C1 + [H] (hydrogen atom) | 4.079
- C-H: [CH]1CCCC2COCCCC2N1 + [H] (hydrogen atom) | 3.930